# Computed conformers (isolated molecules, atoms numbered as in the SMILES, hydrogens last, from a machine-learned potential, ±0.1 kcal/mol)

## O=C(Nc1nnns1)N[C@H]1C[C@@H](CN[C@@H](Cl)c2cnsn2)CCN1

conformer,shape,energy above the lowest (kcal/mol)
1,O1-C2-N3-C4 1°; C2-N3-C4-N5 -179°; O1-C2-N9-C10 14°; C2-N9-C10-C11 70°; C11-C12-C13-N14 64°; N9 on C10 axial; C13 on C12 axial; hydrogen bond N3-H···N21 2.08 Å,0.00
2,O1-C2-N3-C4 -2°; C2-N3-C4-N5 -176°; O1-C2-N9-C10 -155°; C2-N9-C10-C11 172°; C11-C12-C13-N14 176°; hydrogen bond N3-H···N24 1.98 Å,1.06
3,O1-C2-N3-C4 -1°; C2-N3-C4-N5 180°; O1-C2-N9-C10 153°; C2-N9-C10-C11 -60°; C11-C12-C13-N14 66°; hydrogen bond N3-H···N24 1.95 Å,2.33
4,O1-C2-N3-C4 0°; C2-N3-C4-N5 -179°; O1-C2-N9-C10 -11°; C2-N9-C10-C11 74°; C11-C12-C13-N14 58°,3.34
5,O1-C2-N3-C4 0°; C2-N3-C4-N5 -179°; O1-C2-N9-C10 -10°; C2-N9-C10-C11 73°; C11-C12-C13-N14 -69°,4.27

## CCCC(=O)OCF

conformer,shape,energy above the lowest (kcal/mol)
1,C1-C2-C3-C4 71°; C2-C3-C4-O5 15°; C3-C4-O6-C7 -174°; C4-O6-C7-F8 85°,0.00
2,C1-C2-C3-C4 69°; C2-C3-C4-O5 15°; C3-C4-O6-C7 179°; C4-O6-C7-F8 -84°,0.03
3,C1-C2-C3-C4 -179°; C2-C3-C4-O5 0°; C3-C4-O6-C7 -176°; C4-O6-C7-F8 84°,0.08
4,C1-C2-C3-C4 58°; C2-C3-C4-O5 -114°; C3-C4-O6-C7 -173°; C4-O6-C7-F8 85°,0.37
5,C1-C2-C3-C4 179°; C2-C3-C4-O5 -97°; C3-C4-O6-C7 -174°; C4-O6-C7-F8 84°,0.62

## CC(=O)N[C@]1(CCO)CCCc2cc(/C=C/N3CCC3)ccc21

conformer,shape,energy above the lowest (kcal/mol)
1,C1-C2-N4-C5 176°; C2-N4-C5-C6 43°; N4-C5-C6-C7 57°; C5-C6-C7-O8 -64°; C6-C7-O8-H32 -38°; hydrogen bond O8-H···O3 2.08 Å,0.00
2,C1-C2-N4-C5 -175°; C2-N4-C5-C6 -17°; N4-C5-C6-C7 -75°; C5-C6-C7-O8 57°; C6-C7-O8-H32 43°; hydrogen bond O8-H···O3 1.90 Å,0.64
3,C1-C2-N4-C5 179°; C2-N4-C5-C6 43°; N4-C5-C6-C7 54°; C5-C6-C7-O8 -60°; C6-C7-O8-H32 -41°; hydrogen bond O8-H···O3 2.11 Å,0.66
4,C1-C2-N4-C5 178°; C2-N4-C5-C6 57°; N4-C5-C6-C7 158°; C5-C6-C7-O8 62°; C6-C7-O8-H32 -178°,1.31
5,C1-C2-N4-C5 179°; C2-N4-C5-C6 65°; N4-C5-C6-C7 180°; C5-C6-C7-O8 -171°; C6-C7-O8-H32 -59°,2.10

## CC(=O)N[C@]1(CCO)CCCc2cc(/C=C\N3CCC3)ccc21

conformer,shape,energy above the lowest (kcal/mol)
1,C1-C2-N4-C5 175°; C2-N4-C5-C6 44°; N4-C5-C6-C7 57°; C5-C6-C7-O8 -64°; C6-C7-O8-H32 -39°; hydrogen bond O8-H···O3 2.10 Å,0.00
2,C1-C2-N4-C5 171°; C2-N4-C5-C6 178°; N4-C5-C6-C7 63°; C5-C6-C7-O8 -68°; C6-C7-O8-H32 179°; hydrogen bond N4-H···O8 2.01 Å,0.29
3,C1-C2-N4-C5 173°; C2-N4-C5-C6 -174°; N4-C5-C6-C7 -175°; C5-C6-C7-O8 -70°; C6-C7-O8-H32 45°,1.05
4,C1-C2-N4-C5 -179°; C2-N4-C5-C6 -35°; N4-C5-C6-C7 -55°; C5-C6-C7-O8 -80°; C6-C7-O8-H32 -175°,2.13
5,C1-C2-N4-C5 -180°; C2-N4-C5-C6 61°; N4-C5-C6-C7 -171°; C5-C6-C7-O8 -55°; C6-C7-O8-H32 -178°,2.54

## N#CC1CCN(CO)CC1

conformer,shape,energy above the lowest (kcal/mol)
1,C5-N6-C7-O8 67°; N6-C7-O8-H18 -78°; C2 on C3 equatorial; C7 on N6 equatorial,0.00
2,C5-N6-C7-O8 64°; N6-C7-O8-H18 -179°; C2 on C3 equatorial; C7 on N6 equatorial,0.53
3,C5-N6-C7-O8 -71°; N6-C7-O8-H18 -50°; C2 on C3 equatorial; C7 on N6 axial,2.47
4,C5-N6-C7-O8 -68°; N6-C7-O8-H18 155°; C2 on C3 equatorial; C7 on N6 equatorial,2.96
5,C5-N6-C7-O8 -62°; N6-C7-O8-H18 -77°,5.68

## CC[C@H]1CC[C@H]1N

conformer,shape,energy above the lowest (kcal/mol)
1,C1-C2-C3-C4 76°; C5-C6-N7-H19 62°,0.00
2,C1-C2-C3-C4 77°; C5-C6-N7-H19 -76°,0.19
3,C1-C2-C3-C4 178°; C5-C6-N7-H19 -75°,0.96
4,C1-C2-C3-C4 76°; C5-C6-N7-H19 -63°,1.23
5,C1-C2-C3-C4 -41°; C5-C6-N7-H19 -79°,2.32